# Calculated reaction thermochemistry (gas phase, 298.15 K, ±0.03 eV)

| reaction | type | heat of reaction (eV) |
| --- | --- | --- |
| NCCCCOS(=O)(=O)O + C (methane) -> CCCN + CCOS(=O)(=O)O | exchange of groups with methane | 0.484 |
| NCCCCOS(=O)(=O)O + C (methane) -> CCCOS(=O)(=O)O + CCN (ethylamine) | exchange of groups with methane | 0.480 |
| NCCCCOS(=O)(=O)O + ClCl (chlorine) -> NCCC(Cl)COS(=O)(=O)O + Cl (hydrogen chloride) | chlorination of a saturated carbon | -0.965 |
| NCCCCOS(=O)(=O)O + O (water) -> NCCCCO + O=S(=O)(O)O | hydrolysis of the sulfonate or sulfate | 0.502 |
| NCCCCS + C (methane) -> CCCCN + CS (methanethiol) | exchange of groups with methane | 0.164 |
| NCCCCS + ClCl (chlorine) -> NCCC(Cl)CS + Cl (hydrogen chloride) | chlorination of a saturated carbon | -1.395 |
| NCCCCS + C (methane) -> CCCCS + CN (methylamine) | exchange of groups with methane | 0.194 |
| NCCCCS + ClCl (chlorine) -> NCCCC(S)Cl + Cl (hydrogen chloride) | chlorination of a saturated carbon | -1.282 |
| NCCCN[N+](=O)[O-] + C (methane) -> CCN (ethylamine) + CCN[N+](=O)[O-] | exchange of groups with methane | 0.247 |
| NCCCN[N+](=O)[O-] + ClCl (chlorine) -> NC(Cl)CCN[N+](=O)[O-] + Cl (hydrogen chloride) | chlorination of a saturated carbon | -1.464 |
| NCCCN[N+](=O)[O-] + C (methane) -> CCCN + CN[N+](=O)[O-] | exchange of groups with methane | 0.337 |
| NCCCN[N+](=O)[O-] + ClCl (chlorine) -> NCCC(Cl)N[N+](=O)[O-] + Cl (hydrogen chloride) | chlorination of a saturated carbon | -1.239 |
| NCCCOc1ccccc1 + O[N+](=O)[O-] (nitric acid) -> NCCCOc1cccc([N+](=O)[O-])c1 + O (water) | nitration of the aromatic ring with nitric acid | -1.345 |
| NCCCOc1ccccc1 + C (methane) -> CCCOc1ccccc1 + CN (methylamine) | exchange of groups with methane | 0.198 |
| NCCCOc1ccccc1 + ClCl (chlorine) -> NCCCOc1cccc(Cl)c1 + Cl (hydrogen chloride) | chlorination of the aromatic ring | -1.300 |
| NCCCOc1ccccc1 + ClCl (chlorine) -> NCC(Cl)COc1ccccc1 + Cl (hydrogen chloride) | chlorination of a saturated carbon | -1.357 |
| NCCCc1ccc(F)cc1 + O[N+](=O)[O-] (nitric acid) -> NCCCc1ccc(F)cc1[N+](=O)[O-] + O (water) | nitration of the aromatic ring with nitric acid | -1.197 |
| NCCCc1ccc(F)cc1 + ClCl (chlorine) -> NCCCc1ccc(F)cc1Cl + Cl (hydrogen chloride) | chlorination of the aromatic ring | -1.284 |
| NCCCc1ccc(F)cc1 + ClCl (chlorine) -> NCCC(Cl)c1ccc(F)cc1 + Cl (hydrogen chloride) | chlorination of a saturated carbon | -1.322 |
| NCCCc1ccc(F)cc1 + ClCl (chlorine) -> NCCCc1ccc(F)c(Cl)c1 + Cl (hydrogen chloride) | chlorination of the aromatic ring | -1.178 |
| Nc1ccc(CCCBr)cc1 + C (methane) -> CCCBr + Cc1ccc(N)cc1 | exchange of groups with methane | 0.180 |
| Nc1ccc(CCCBr)cc1 + ClCl (chlorine) -> Nc1ccc(CCCBr)c(Cl)c1 + Cl (hydrogen chloride) | chlorination of the aromatic ring | -1.323 |
| Nc1ccc(CCCBr)cc1 + C (methane) -> CBr (bromomethane) + CCCc1ccc(N)cc1 | exchange of groups with methane | 0.249 |
| Nc1ccc(CCCBr)cc1 + Cl (hydrogen chloride) -> Nc1ccc(CCCCl)cc1 + Br (hydrogen bromide) | exchange of bromine for chlorine | 0.099 |